Calculated effects of one substituent (isolated molecules, 298.15 K, from a machine-learned potential, ±2 kJ/mol)

Bond dissociation enthalpy:

substituent      molecule                 product                          bond dissociation enthalpy (kJ/mol)
isopropenyl      C=C(C)CC=C=CC(C)=O       C=C(C)C[C]=C=CC(C)=O + [H]       358.5
4-aminophenyl    CC(=O)C=C=CCc1ccc(N)cc1  CC(=O)C=C=[C]Cc1ccc(N)cc1 + [H]  362.5
carboxymethyl    CC(=O)C=C=CCCC(=O)O      CC(=O)C=C=[C]CCC(=O)O + [H]      364.4
methylthio       CSCC=C=CC(C)=O           CSC[C]=C=CC(C)=O + [H]           364.8
trifluoromethyl  CC(=O)C=C=CCC(F)(F)F     CC(=O)C=C=[C]CC(F)(F)F + [H]     366.5

substituent                molecule                         product                                   bond dissociation enthalpy (kJ/mol)
4-aminophenyl              CC(C)C(O)(O)Cc1ccc(N)cc1         CC(C)C(O)(O)[CH]c1ccc(N)cc1 + [H]         375.6
4-(trifluoromethyl)phenyl  CC(C)C(O)(O)Cc1ccc(C(F)(F)F)cc1  CC(C)C(O)(O)[CH]c1ccc(C(F)(F)F)cc1 + [H]  379.7
phenyl                     CC(C)C(O)(O)Cc1ccccc1            CC(C)C(O)(O)[CH]c1ccccc1 + [H]            383.7
aminomethyl                CC(C)C(O)(O)CCN                  CC(C)C(O)(O)[CH]CN + [H]                  424.6
H                          CC(C)C(C)(O)O                    [CH2]C(O)(O)C(C)C + [H]                   430.5

Proton affinity:

substituent     molecule                                product                        proton affinity (kJ/mol)
cyano           N#CCC(=O)Cc1ccccc1                      N#CCC(=[OH+])Cc1ccccc1         799.7
methylsulfonyl  CS(=O)(=O)CC(=O)Cc1ccccc1               CS(=O)(=O)CC(=[OH+])Cc1ccccc1  845.0
mercapto        O=C(CS)Cc1ccccc1                        [OH+]=C(CS)Cc1ccccc1           851.4
H               CC(=O)Cc1ccccc1 ((2-oxopropyl)benzene)  CC(=[OH+])Cc1ccccc1            854.5
methyl          CCC(=O)Cc1ccccc1                        CCC(=[OH+])Cc1ccccc1           857.9